Tautomers, calculated (isolated molecules, 298.15 K, ±0.4 kcal/mol)

tautomer A	tautomer B	ΔH (A to B) (kcal/mol)	ΔG (A to B) (kcal/mol)
O=C1CN(CCO)N=N1	OCCn1cc(O)nn1	-12.4	-12.1
[O-][N+](O)=C=C=[N+]([O-])O	O=[N+]([O-])C=C[N+](=O)[O-]	-62.9	-60.7
O=[N+]([O-])C=C=[N+]([O-])O	O=[N+]([O-])C=C[N+](=O)[O-]	-34.8	-34.1